Calculated positions (Å), relaxed molecules. Atoms in the order of the SMILES, hydrogens last

# CC(=O)CO[SiH2]CC#N

Double bond: C2=O3
Triple bond: C8#N9

atom x y z
C1 -1.207 1.917 -1.309
C2 -0.286 1.372 -0.256
O3 0.914 1.514 -0.289
C4 -0.959 0.579 0.851
O5 -0.042 0.039 1.763
Si6 0.823 -1.329 1.574
C7 1.622 -1.469 -0.133
C8 0.599 -1.481 -1.163
N9 -0.276 -1.459 -1.922
H10 -0.711 2.715 -1.851
H11 -1.437 1.103 -1.999
H12 -2.144 2.271 -0.880
H13 -1.586 -0.189 0.385
H14 -1.624 1.254 1.394
H15 1.873 -1.308 2.598
H16 -0.044 -2.515 1.720
H17 2.287 -0.622 -0.300
H18 2.199 -2.394 -0.181

# CCC(=O)CCC(=O)c1ccc(F)cc1

Double bonds: C3=O4, C7=O8
Aromatic bonds: C9:C10, C9:C15, C10:C11, C11:C12, C12:C14, C14:C15

atom x y z
C1 2.069 -4.095 -0.029
C2 1.537 -3.122 1.005
C3 0.310 -2.376 0.550
O4 -0.134 -2.475 -0.574
C5 -0.375 -1.499 1.581
C6 -1.026 -0.294 0.932
C7 0.019 0.634 0.348
O8 1.202 0.384 0.466
C9 -0.433 1.863 -0.365
C10 0.538 2.739 -0.858
C11 0.172 3.894 -1.529
C12 -1.179 4.154 -1.701
F13 -1.541 5.268 -2.352
C14 -2.167 3.310 -1.229
C15 -1.782 2.158 -0.555
H16 2.324 -3.574 -0.948
H17 2.957 -4.603 0.341
H18 1.319 -4.844 -0.277
H19 2.278 -2.358 1.256
H20 1.296 -3.621 1.948
H21 0.343 -1.196 2.342
H22 -1.133 -2.115 2.071
H23 -1.690 -0.618 0.129
H24 -1.632 0.265 1.649
H25 1.579 2.494 -0.705
H26 0.903 4.585 -1.918
H27 -3.205 3.557 -1.391
H28 -2.546 1.489 -0.186

# N#C/C=C\C=C/F

Double bonds: C3=C4, C5=C6
Triple bond: N1#C2

atom x y z
N1 1.362 1.513 -2.448
C2 0.822 0.571 -2.041
C3 0.158 -0.585 -1.529
C4 -0.236 -0.670 -0.245
C5 -0.035 0.373 0.734
C6 -0.430 0.271 2.004
F7 -1.051 -0.821 2.460
H8 -0.017 -1.393 -2.222
H9 -0.735 -1.572 0.079
H10 0.460 1.288 0.443
H11 -0.298 1.026 2.763